Geometry and vibrations of C1C[C@@H]2CCN[C@H]3CCOC[C@@]23C1, C11H19NO (calculated, isolated molecules, Å, at the energy minimum):

32
C1C[C@@H]2CCN[C@H]3CCOC[C@@]23C1
C 1.62 0.62 1.69
C 0.79 -2.06 -0.95
C 1.76 -0.67 0.89
H 1.70 -2.65 -0.81
N 0.20 0.86 1.95
C -0.50 -0.19 -0.15
C -0.42 -2.65 -0.18
H 1.41 -1.49 1.51
H -0.09 -3.36 0.57
C -0.59 1.05 0.74
H 0.10 1.66 2.56
H -2.21 -1.47 0.31
H -1.64 1.15 1.06
H 0.59 -2.05 -2.03
C -0.23 2.32 -0.05
C -1.13 -1.45 0.47
H -1.08 -3.19 -0.86
C -0.98 2.40 -1.36
H -1.15 -0.73 -2.15
H -2.30 0.24 -1.24
H -0.45 3.20 0.56
O -0.76 1.24 -2.14
C 0.95 -0.64 -0.41
H -0.66 3.25 -1.95
H 2.11 1.44 1.14
C -1.24 0.10 -1.46
H 2.81 -0.86 0.66
H -0.97 -1.43 1.55
H 0.84 2.33 -0.27
H 2.13 0.52 2.65
H 1.44 0.02 -1.13
H -2.06 2.50 -1.17

Vibrational wavenumbers, cm⁻¹: 80, 116, 160, 185, 240, 277, 308, 352, 371, 400, 423, 444, 486, 495, 549, 630, 655, 704, 725, 773, 818, 844, 858, 892, 899, 914, 921, 946, 975, 990, 1014, 1020, 1038, 1068, 1074, 1084, 1112, 1140, 1164, 1168, 1184, 1193, 1208, 1229, 1243, 1255, 1263, 1269, 1287, 1304, 1317, 1329, 1335, 1338, 1351, 1356, 1383, 1384, 1394, 1397, 1417, 1423, 1481, 1484, 1491, 1494, 1500, 1510, 1515, 1521, 1526, 2963, 2964, 2973, 2999, 3031, 3032, 3047, 3049, 3056, 3067, 3077, 3081, 3086, 3094, 3098, 3104, 3107, 3117, 3525
Zero-point energy: 773 kJ/mol
Entropy at 298.15 K (vibrations below 60 cm^-1 counted as 60): 417.9 J/(mol K)
Rotational constants (GHz): 1.115, 0.875, 0.634